# Conformers of C=C[C@H](CC)N/C=C\B(O)O (calculated, isolated molecules, atoms numbered as in the SMILES, hydrogens last, ±0.004 eV)

conformer	shape	ΔE (eV)
1	C1-C2-C3-C4 -117°; C2-C3-C4-C5 174°; C2-C3-N6-C7 -71°; C3-N6-C7-C8 162°; C7-C8-B9-O10 -179°; hydrogen bond N6-H···O11 2.05 Å	0.000
2	C1-C2-C3-C4 -115°; C2-C3-C4-C5 175°; C2-C3-N6-C7 -73°; C3-N6-C7-C8 163°; C7-C8-B9-O10 -1°; hydrogen bond N6-H···O10 2.05 Å	0.000
3	C1-C2-C3-C4 -118°; C2-C3-C4-C5 175°; C2-C3-N6-C7 -66°; C3-N6-C7-C8 168°; C7-C8-B9-O10 0°; hydrogen bond N6-H···O10 2.06 Å	0.004
4	C1-C2-C3-C4 135°; C2-C3-C4-C5 175°; C2-C3-N6-C7 70°; C3-N6-C7-C8 166°; C7-C8-B9-O10 180°; hydrogen bond N6-H···O11 2.05 Å	0.022
5	C1-C2-C3-C4 0°; C2-C3-C4-C5 176°; C2-C3-N6-C7 -141°; C3-N6-C7-C8 -165°; C7-C8-B9-O10 179°; hydrogen bond N6-H···O11 2.07 Å	0.171